Reaction energies, computed (gas phase, 298.15 K, ±3 kJ/mol)

reaction: heat of reaction (kJ/mol)
- O=C(CCl)Nc1cccc(O)c1 + chlorine, ClCl → O=C(Nc1cccc(O)c1)C(Cl)Cl + hydrogen chloride, Cl: -96.8
- O=C(CCl)Nc1cccc(O)c1 + water, O → O=C(CO)Nc1cccc(O)c1 + hydrogen chloride, Cl: 16.8
- O=C(CCl)Nc1cccc(O)c1 + chlorine, ClCl → O=C(CCl)Nc1ccc(Cl)c(O)c1 + hydrogen chloride, Cl: -123.8
- O=C(CCl)Nc1cccc(O)c1 + nitric acid, O[N+](=O)[O-] → O=C(CCl)Nc1ccc([N+](=O)[O-])c(O)c1 + water, O: -140.2